Computed heats of reaction (isolated molecules, 298.15 K, ±0.6 kcal/mol)

reaction	reaction enthalpy (kcal/mol)	Gibbs energy of reaction (kcal/mol)	log10 K
OB(O)C1CCCCO1 + chlorine, ClCl ⇌ OB(O)C1OCCCC1Cl + hydrogen chloride, Cl	-37.2	-36.1	26.5
OB(O)C1CCCCO1 + chlorine, ClCl ⇌ OB(O)C1CCCC(Cl)O1 + hydrogen chloride, Cl	-36.6	-35.4	26.0
OB(O)C1CCCN1 + chlorine, ClCl ⇌ OB(O)C1CC(Cl)CN1 + hydrogen chloride, Cl	-31.4	-30.5	22.4
OB(O)C1CCCN1 + chlorine, ClCl ⇌ OB(O)C1(Cl)CCCN1 + hydrogen chloride, Cl	-39.6	-38.6	28.3